Calculated positions (Å) and forces (kcal/mol/Å, ±0.2), distorted molecules. Atoms in the order of the SMILES, hydrogens last

O=C(O)C[C@H](F)CBr

Energy above the relaxed shape: 117.5 kcal/mol

O1: at (-1.701, 0.944, 0.243); force (54.4, 19.8, 0.3)
C2: at (-0.570, 1.342, 0.024); force (-45.5, 74.0, -60.4)
O3: at (-0.347, 2.650, -0.697); force (-78.2, -36.1, 63.8)
C4: at (0.717, 0.619, 0.210); force (-109.6, 85.2, -207.1)
C5: at (0.393, -0.563, 0.573); force (-37.1, -342.3, 184.8)
F6: at (1.731, -1.352, 0.964); force (-45.8, 38.9, -26.1)
C7: at (-0.362, -1.640, -0.339); force (99.4, -72.7, 124.0)
Br8: at (0.430, -1.984, -1.930); force (19.0, 2.6, -55.6)
H9: at (-1.286, 3.111, -0.536); force (67.4, -32.6, -17.4)
H10: at (1.319, 1.077, 0.696); force (158.5, 128.8, 155.6)
H11: at (1.245, 0.526, -0.704); force (4.3, 8.3, -40.8)
H12: at (-0.059, -0.679, 1.728); force (13.5, 12.6, -75.7)
H13: at (-0.226, -2.867, 0.286); force (-11.3, 94.9, -32.8)
H14: at (-1.340, -1.457, -0.326); force (-89.0, 18.7, -12.8)

C=C[C@H](CC(C)=O)S/C=C\[Si](C)(C)C

Energy above the relaxed shape: 111.7 kcal/mol

C1: at (-1.955, 3.721, 1.202); force (44.2, 14.6, -1.1)
C2: at (-0.801, 3.553, 0.530); force (20.2, -46.1, -36.8)
C3: at (-0.647, 2.437, -0.613); force (58.0, 130.6, 12.7)
C4: at (-1.817, 1.737, -0.889); force (-106.1, -54.4, -49.4)
C5: at (-1.643, 0.919, -2.177); force (-9.9, -19.4, -97.7)
C6: at (-2.257, -0.608, -2.237); force (-153.5, 242.8, -45.7)
O7: at (-1.196, 1.417, -3.254); force (-24.6, -27.8, 86.3)
S8: at (0.743, 1.390, -0.304); force (23.2, -2.1, -8.3)
C9: at (0.174, 0.640, 1.115); force (-45.8, -20.3, 85.8)
C10: at (0.489, -0.573, 1.631); force (10.0, -45.7, -22.4)
Si11: at (1.635, -1.917, 0.714); force (-4.7, 45.1, 52.9)
C12: at (0.901, -2.522, -0.867); force (-44.5, 110.3, 10.1)
C13: at (1.749, -3.334, 1.945); force (-52.8, -60.1, -40.8)
C14: at (3.307, -0.984, 0.513); force (44.3, -233.8, 138.8)
H15: at (-2.844, 3.125, 1.039); force (2.6, 5.9, 0.8)
H16: at (-1.870, 4.496, 1.952); force (-18.1, -2.1, 5.3)
H17: at (0.219, 4.024, 0.680); force (-40.3, -1.8, 6.3)
H18: at (-0.368, 3.041, -1.567); force (-3.9, -24.0, 33.3)
H19: at (-2.190, 1.086, -0.104); force (7.8, -6.0, 6.7)
H20: at (-2.738, 2.362, -1.124); force (27.5, -4.5, 4.5)
H21: at (-1.801, -1.010, -1.579); force (126.3, -136.3, 188.8)
H22: at (-2.208, -0.955, -3.140); force (13.5, -46.1, -115.4)
H23: at (-3.362, -0.447, -1.944); force (37.4, -10.8, -7.0)
H24: at (-0.575, 1.146, 1.834); force (27.3, 3.6, -39.4)
H25: at (-0.008, -0.964, 2.581); force (14.1, 24.1, -28.2)
H26: at (0.746, -1.526, -1.499); force (7.6, -49.4, 22.3)
H27: at (-0.076, -2.934, -0.689); force (-8.7, -7.2, 0.2)
H28: at (1.512, -3.160, -1.347); force (45.3, -50.9, -43.0)
H29: at (2.435, -4.126, 1.476); force (-22.6, 19.3, 19.0)
H30: at (0.606, -3.867, 2.060); force (72.1, 32.5, -9.4)
H31: at (2.075, -3.125, 2.930); force (9.2, 8.3, 20.5)
H32: at (3.216, -0.280, -0.079); force (-9.4, 157.7, -132.2)
H33: at (3.767, -0.710, 1.535); force (-18.4, -8.6, -39.9)
H34: at (3.974, -1.923, 0.048); force (-27.1, 62.7, 22.4)